## Conformers of C#Cn1ccnc1CS[C@@H]1COCC[C@@H]2NCSC[C@H]21, computed (isolated molecules, atoms numbered as in the SMILES, hydrogens last, machine-learned potential, ±0.004 eV)

{"conformer": "1", "shape": "N6-C7-C8-S9 -108°; C7-C8-S9-C10 50°; C8-S9-C10-C11 58°; C14 on C15 equatorial; C10 on C20 equatorial", "delta_e_ev": 0.000}
{"conformer": "2", "shape": "N6-C7-C8-S9 97°; C7-C8-S9-C10 -63°; C8-S9-C10-C11 -123°; C14 on C15 equatorial; C10 on C20 equatorial", "delta_e_ev": 0.005}
{"conformer": "3", "shape": "N6-C7-C8-S9 102°; C7-C8-S9-C10 -61°; C8-S9-C10-C11 -115°", "delta_e_ev": 0.036}
{"conformer": "4", "shape": "N6-C7-C8-S9 96°; C7-C8-S9-C10 -62°; C8-S9-C10-C11 -63°; C14 on C15 equatorial; C10 on C20 equatorial", "delta_e_ev": 0.057}
{"conformer": "5", "shape": "N6-C7-C8-S9 -99°; C7-C8-S9-C10 59°; C8-S9-C10-C11 -134°", "delta_e_ev": 0.084}